**Computed tautomers (isolated molecules, 298.15 K, machine-learned potential, ±0.03 eV)**

tautomer A,tautomer B,ΔH (A to B) (eV),ΔG (A to B) (eV)
CCc1cccc(C(O)=NCC#N)c1,CCc1cccc(C(=O)NCC#N)c1,-0.574,-0.577